Bond strengths, calculated (isolated molecules, 298.15 K, some bonds left out, ±1.8 kJ/mol)

CB(C)CB(O)O

bond  radicals formed        bond dissociation enthalpy (kJ/mol)
C-B   [CH3] + C[B]CB(O)O     431
C-B   C[B]C + [CH2]B(O)O     423
C-B   [CH2]B(C)C + O[B]O     420
B-O   CB(C)C[B]O + [OH]      620
C-H   [CH2]B(C)CB(O)O + [H]  403
C-H   CB(C)[CH]B(O)O + [H]   401
O-H   CB(C)CB([O])O + [H]    474

CB(C)CC#N

bond  radicals formed      bond dissociation enthalpy (kJ/mol)
C-B   [CH3] + C[B]CC#N     441
C-B   C[B]C + [CH2]C#N     412
C-C   [CH2]B(C)C + [C]#N   490
C-H   [CH2]B(C)CC#N + [H]  401
C-H   CB(C)[CH]C#N + [H]   375

CB(C)CC(=O)O

bond  radicals formed         bond dissociation enthalpy (kJ/mol)
C-B   [CH3] + C[B]CC(=O)O     437
C-B   C[B]C + [CH2]C(=O)O     422
C-C   [CH2]B(C)C + O=[C]O     371
C-O   CB(C)C[C]=O + [OH]      458
C-H   [CH2]B(C)CC(=O)O + [H]  402
C-H   CB(C)[CH]C(=O)O + [H]   397
O-H   CB(C)CC([O])=O + [H]    455

CB(C)CC(C)=O

bond  radicals formed         bond dissociation enthalpy (kJ/mol)
C-B   [CH3] + C[B]CC(C)=O     434
C-B   C[B]C + [CH2]C(C)=O     410
C-C   [CH2]B(C)C + C[C]=O     329
C-C   CB(C)C[C]=O + [CH3]     350
C-H   [CH2]B(C)CC(C)=O + [H]  402
C-H   CB(C)[CH]C(C)=O + [H]   389
C-H   [CH2]C(=O)CB(C)C + [H]  403

CB(C)CC(F)(F)F

bond  radicals formed          bond dissociation enthalpy (kJ/mol)
C-B   C[B]C + [CH2]C(F)(F)F    446
C-C   [CH2]B(C)C + F[C](F)F    402
C-F   CB(C)C[C](F)F + [F]      533
C-H   CB(C)[CH]C(F)(F)F + [H]  412

CB(C)CC(F)F

bond  radicals formed        bond dissociation enthalpy (kJ/mol)
C-B   [CH3] + C[B]CC(F)F     436
C-B   C[B]C + [CH2]C(F)F     441
C-C   [CH2]B(C)C + F[CH]F    377
C-F   CB(C)C[CH]F + [F]      509
C-H   [CH2]B(C)CC(F)F + [H]  402
C-H   CB(C)[CH]C(F)F + [H]   406
C-H   CB(C)C[C](F)F + [H]    421